Bonds broken and formed (calculated, gas phase, 298.15 K, bond dissociation enthalpies in kJ/mol, from a machine-learned potential, ±2 kJ/mol):

N#CCCC(=O)CCO + CCl (chloromethane) -> CO (methanol) + N#CCCC(=O)CCCl
Broken: O-C in N#CCCC(=O)CCO 401.3, C-Cl in CCl (chloromethane) 349.7
Formed: O-C in CO (methanol) 384.1, C-Cl in N#CCCC(=O)CCCl 351.4
ΔH = 751.0 - 735.5 = 15.5 kJ/mol

NC(=O)CC(=O)O + O (water) -> NC(=O)C(O)C(=O)O + [H][H] (hydrogen)
Broken: C-H in NC(=O)CC(=O)O 389.2, O-H in O (water) 496.4
Formed: C-O in NC(=O)C(O)C(=O)O 384.5, H-H in [H][H] (hydrogen) 435.4
ΔH = 885.6 - 819.9 = 65.7 kJ/mol

C1=CC(C2CC2)CO1 + Br (hydrogen bromide) -> BrC1CC1 (bromocyclopropane) + C1=COCC1
Broken: C-C in C1=CC(C2CC2)CO1 339.7, Br-H in Br (hydrogen bromide) 364.7
Formed: C-Br in BrC1CC1 (bromocyclopropane) 324.3, C-H in C1=COCC1 344.4
ΔH = 704.4 - 668.7 = 35.7 kJ/mol